Acidities (computed, isolated molecules, 298.15 K, ±0.02 eV)

COOCC(=O)NCC(C)C:

| ion formed | atom | deprotonation enthalpy (eV) |
| --- | --- | --- |
| COOCC(=O)[N-]CC(C)C | N | 15.418 |

COOCC(=O)NCC(F)(F)F:

| ion formed | atom | deprotonation enthalpy (eV) |
| --- | --- | --- |
| COOCC(=O)[N-]CC(F)(F)F | N | 14.953 |

COOCC(=O)NC[N+](=O)[O-]:

| ion formed | atom | deprotonation enthalpy (eV) |
| --- | --- | --- |
| COOCC(=O)[N-]C[N+](=O)[O-] | N | 14.773 |
| COOCC(=O)N[CH-][N+](=O)[O-] | C | 14.841 |

COP(=O)(CC(=O)NCC(=O)O)OC:

| ion formed | atom | deprotonation enthalpy (eV) |
| --- | --- | --- |
| COP(=O)(CC(=O)NCC(=O)[O-])OC | O | 14.277 |
| COP(=O)(CC(=O)[N-]CC(=O)O)OC | N | 14.480 |
| COP(=O)([CH-]C(=O)NCC(=O)O)OC | C | 14.548 |
| COP(=O)(CC(=O)N[CH-]C(=O)O)OC | C | 15.289 |